**Conformers, computed (gas phase, atoms numbered as in the SMILES, hydrogens last, from a machine-learned potential, ±0.4 kJ/mol)**

CC(=O)N(C(=O)O)C1CCC1

{"conformer": "1", "shape": "C1-C2-N4-C5 -180°; C2-N4-C5-O6 180°; N4-C5-O7-H15 0°; C2-N4-C8-C9 -124°; hydrogen bond O7-H···O3 1.57 Å", "delta_e_kj_per_mol": 0.0}
{"conformer": "2", "shape": "C1-C2-N4-C5 160°; C2-N4-C5-O6 -160°; N4-C5-O7-H15 -6°; C2-N4-C8-C9 -150°; hydrogen bond O7-H···O3 1.60 Å", "delta_e_kj_per_mol": 5.3}
{"conformer": "3", "shape": "C1-C2-N4-C5 -180°; C2-N4-C5-O6 -178°; N4-C5-O7-H15 0°; C2-N4-C8-C9 -51°; hydrogen bond O7-H···O3 1.55 Å", "delta_e_kj_per_mol": 12.9}
{"conformer": "4", "shape": "C1-C2-N4-C5 -8°; C2-N4-C5-O6 -7°; N4-C5-O7-H15 178°; C2-N4-C8-C9 -121°", "delta_e_kj_per_mol": 13.7}
{"conformer": "5", "shape": "C1-C2-N4-C5 24°; C2-N4-C5-O6 -21°; N4-C5-O7-H15 179°; C2-N4-C8-C9 149°", "delta_e_kj_per_mol": 14.4}

CC(=O)N(C(=O)O)[N+](=O)[O-]

{"conformer": "1", "shape": "C1-C2-N4-C5 178°; C2-N4-C5-O6 -177°; N4-C5-O7-H14 -1°; C2-N4-N8-O9 -98°; hydrogen bond O7-H···O3 1.69 Å", "delta_e_kj_per_mol": 0.0}
{"conformer": "2", "shape": "C1-C2-N4-C5 66°; C2-N4-C5-O6 -10°; N4-C5-O7-H14 -8°; C2-N4-N8-O9 -161°; hydrogen bond O7-H···O9 1.68 Å", "delta_e_kj_per_mol": 21.3}
{"conformer": "3", "shape": "C1-C2-N4-C5 -178°; C2-N4-C5-O6 91°; N4-C5-O7-H14 179°; C2-N4-N8-O9 -3°", "delta_e_kj_per_mol": 24.2}
{"conformer": "4", "shape": "C1-C2-N4-C5 170°; C2-N4-C5-O6 130°; N4-C5-O7-H14 174°; C2-N4-N8-O9 -22°", "delta_e_kj_per_mol": 24.6}

CC(=O)N(C(=O)O)[Si](C)(C)C

{"conformer": "1", "shape": "C1-C2-N4-C5 165°; C2-N4-C5-O6 -168°; N4-C5-O7-H15 -2°; C2-N4-Si8-C9 -130°; hydrogen bond O7-H···O3 1.58 Å", "delta_e_kj_per_mol": 0.0}
{"conformer": "2", "shape": "C1-C2-N4-C5 0°; C2-N4-C5-O6 -24°; N4-C5-O7-H15 177°; C2-N4-Si8-C9 -69°", "delta_e_kj_per_mol": 6.7}
{"conformer": "3", "shape": "C1-C2-N4-C5 -6°; C2-N4-C5-O6 144°; N4-C5-O7-H15 179°; C2-N4-Si8-C9 -63°", "delta_e_kj_per_mol": 11.5}
{"conformer": "4", "shape": "C1-C2-N4-C5 43°; C2-N4-C5-O6 171°; N4-C5-O7-H15 178°; C2-N4-Si8-C9 -94°", "delta_e_kj_per_mol": 12.0}
{"conformer": "5", "shape": "C1-C2-N4-C5 15°; C2-N4-C5-O6 22°; N4-C5-O7-H15 2°; C2-N4-Si8-C9 178°", "delta_e_kj_per_mol": 26.5}

CC(=O)N(C(=O)O)c1ccc(C#N)cc1

{"conformer": "1", "shape": "C1-C2-N4-C5 -180°; C2-N4-C5-O6 180°; N4-C5-O7-H19 0°; C2-N4-C8-C9 -91°; hydrogen bond O7-H···O3 1.62 Å", "delta_e_kj_per_mol": 0.0}
{"conformer": "2", "shape": "C1-C2-N4-C5 -1°; C2-N4-C5-O6 1°; N4-C5-O7-H19 -180°; C2-N4-C8-C9 -96°", "delta_e_kj_per_mol": 14.6}
{"conformer": "3", "shape": "C1-C2-N4-C5 2°; C2-N4-C5-O6 179°; N4-C5-O7-H19 -180°; C2-N4-C8-C9 83°", "delta_e_kj_per_mol": 23.9}
{"conformer": "4", "shape": "C1-C2-N4-C5 3°; C2-N4-C5-O6 -180°; N4-C5-O7-H19 -180°; C2-N4-C8-C9 77°", "delta_e_kj_per_mol": 24.0}
{"conformer": "5", "shape": "C1-C2-N4-C5 -1°; C2-N4-C5-O6 -3°; N4-C5-O7-H19 0°; C2-N4-C8-C9 -81°", "delta_e_kj_per_mol": 31.4}

CC(=O)N(C(=O)O)c1cccs1

{"conformer": "1", "shape": "C1-C2-N4-C5 180°; C2-N4-C5-O6 -180°; N4-C5-O7-H16 0°; C2-N4-C8-C9 -89°; hydrogen bond O7-H···O3 1.61 Å", "delta_e_kj_per_mol": 0.0}
{"conformer": "2", "shape": "C1-C2-N4-C5 -2°; C2-N4-C5-O6 1°; N4-C5-O7-H16 180°; C2-N4-C8-C9 -89°", "delta_e_kj_per_mol": 19.5}

CC(=O)NN(C(=O)O)C(C)C

{"conformer": "1", "shape": "C1-C2-N4-N5 162°; C2-N4-N5-C6 -63°; N4-N5-C6-O7 -10°; N5-C6-O8-H16 179°; N4-N5-C9-C10 -64°", "delta_e_kj_per_mol": 0.0}
{"conformer": "2", "shape": "C1-C2-N4-N5 -16°; C2-N4-N5-C6 -81°; N4-N5-C6-O7 -170°; N5-C6-O8-H16 178°; N4-N5-C9-C10 -62°", "delta_e_kj_per_mol": 1.8}
{"conformer": "3", "shape": "C1-C2-N4-N5 162°; C2-N4-N5-C6 -74°; N4-N5-C6-O7 -6°; N5-C6-O8-H16 179°; N4-N5-C9-C10 121°", "delta_e_kj_per_mol": 7.9}